Bonds broken and formed, computed (isolated molecules, 298.15 K, bond dissociation enthalpies in kJ/mol, machine-learned potential, ±2 kJ/mol)

CC(=O)NC=CCCO + O → OC=CCCO + CC(N)=O
Broken: C-N in CC(=O)NC=CCCO 465.9, O-H in O 496.4
Formed: C-O in OC=CCCO 466.1, N-H in CC(N)=O 466.9
ΔH = 962.3 - 933.0 = 29.3 kJ/mol